Calculated geometry (gas phase, Å, at the energy minimum)

35
C16H14F3NO
H -0.47 -0.71 3.27
C 1.02 -0.58 -4.49
F 1.90 1.25 3.97
C 1.37 1.84 2.88
H -2.65 -1.64 -3.03
C -2.08 -1.70 -0.98
H 2.17 -1.73 0.38
C -0.56 -1.15 -2.77
H -1.24 -1.70 1.01
H -2.41 1.57 0.66
N 2.03 -0.41 -3.60
H -1.02 -1.06 -4.88
H 1.28 -0.42 -5.52
C 1.45 -0.23 1.59
C -0.62 0.33 2.98
C -1.85 -1.51 -2.31
F 2.39 2.33 2.17
C 1.76 -0.60 -2.32
C 0.23 -1.18 -0.44
C 1.34 -1.05 0.54
O -1.80 0.42 2.22
H -3.06 -1.98 -0.62
H -1.90 2.48 2.10
H 0.14 2.66 0.87
F 0.65 2.88 3.31
H -0.70 0.94 3.89
C 0.53 0.86 2.07
C -1.03 -1.54 -0.04
C -1.68 1.61 1.46
H -0.14 1.14 0.02
H 2.57 -0.44 -1.63
C -0.24 1.64 0.98
C 0.49 -0.99 -1.83
C -0.25 -0.94 -4.13
H 2.34 -0.36 2.19
SMILES: FC(F)(F)[C@]1(/C=C\c2cccc3ccncc23)CCOC1

22
C6H9F3O3S
F -1.57 -1.24 -3.51
H -0.54 1.37 0.04
H 0.03 -1.11 2.89
C -2.11 -0.19 -2.88
C 2.07 1.69 1.56
H -1.39 -0.67 0.88
F -3.41 -0.17 -3.16
H 2.95 1.32 2.08
O 1.73 -1.37 0.22
H 1.80 -0.92 2.71
C -0.63 -1.06 0.20
O -0.23 1.10 -0.83
H 2.08 1.36 0.52
C 0.83 -0.66 2.30
H 0.05 -0.62 -1.81
H -0.89 -2.08 -0.06
O -1.97 -0.27 -1.55
S 0.58 1.13 2.40
H 2.05 2.77 1.59
C -0.62 -0.21 -1.06
F -1.55 0.90 -3.40
C 0.74 -1.08 0.85
SMILES: CSCC(=O)C[C@H](O)OC(F)(F)F

24
C9H13NO
C -1.11 2.43 0.66
C 2.27 -3.85 -0.93
C 1.90 -2.74 -0.65
C 1.39 0.79 0.04
C -1.17 1.08 -0.05
H -3.33 1.02 -0.06
O 3.49 -0.45 -0.16
N 1.45 -1.51 -0.33
H -0.05 0.03 1.44
H -2.59 0.17 1.30
H -0.20 2.97 0.43
H -1.09 1.25 -1.13
H -1.16 2.29 1.74
C -2.49 0.39 0.23
H 1.37 1.34 -0.90
H 2.61 -4.82 -1.18
H -0.54 -1.92 0.18
C 2.29 -0.41 -0.14
C 0.01 0.21 0.36
C 0.04 -1.16 -0.34
H 1.79 1.44 0.81
H -1.96 3.06 0.36
H -2.59 -0.55 -0.31
H -0.33 -1.08 -1.37
SMILES: C#CN1C[C@H](C(C)C)CC1=O